Enthalpies of homolysis, computed (isolated molecules, 298.15 K, some bonds left out, from a machine-learned potential, ±0.5 kcal/mol):

**FCCOCF**

bond: radicals formed, enthalpy of homolysis (kcal/mol)
C-F: [F] (fluorine atom) + [CH2]COCF, 112.6
C-C: [CH2]F + [CH2]OCF, 89.9
C-O: [CH2]CF + [O]CF, 84.0
C-O: [O]CCF + [CH2]F, 94.7
C-F: [CH2]OCCF + [F] (fluorine atom), 116.2
C-H: F[CH]COCF + [H] (hydrogen atom), 100.3
C-H: FC[CH]OCF + [H] (hydrogen atom), 96.4
C-H: F[CH]OCCF + [H] (hydrogen atom), 99.4

**BrC1CCNCO1**

C-Br: [Br] (bromine atom) + [CH]1CCNCO1, 70.6
C-H: Br[C]1CCNCO1 + [H] (hydrogen atom), 97.4
C-H: BrC1C[CH]NCO1 + [H] (hydrogen atom), 96.4
N-H: BrC1CC[N]CO1 + [H] (hydrogen atom), 98.6
C-H: BrC1CCN[CH]O1 + [H] (hydrogen atom), 98.2

**C=Cc1cc(O)on1**

C-C: [CH]=C (vinyl radical) + Oc1c[c]no1, 121.1
C-O: C=Cc1c[c]on1 + [OH] (hydroxyl radical), 118.8
C-H: [CH]=Cc1cc(O)on1 + [H] (hydrogen atom), 111.7
C-H: C=[C]c1cc(O)on1 + [H] (hydrogen atom), 108.5
C-H: C=Cc1[c]c(O)on1 + [H] (hydrogen atom), 122.4
O-H: C=Cc1cc([O])on1 + [H] (hydrogen atom), 78.3

**CC(C)(C)C(Br)CO**

C-C: [CH3] (methyl radical) + C[C](C)C(Br)CO, 81.5
C-C: C[C](C)C (tert-butyl radical) + OC[CH]Br, 86.6
C-Br: CC(C)(C)[CH]CO + [Br] (bromine atom), 72.7
C-C: CC(C)(C)[CH]Br + [CH2]O, 85.7
C-O: [CH2]C(Br)C(C)(C)C + [OH] (hydroxyl radical), 92.3
C-H: [CH2]C(C)(C)C(Br)CO + [H] (hydrogen atom), 101.7
C-H: CC(C)(C)[C](Br)CO + [H] (hydrogen atom), 97.8
C-H: CC(C)(C)C(Br)[CH]O + [H] (hydrogen atom), 91.5
O-H: CC(C)(C)C(Br)C[O] + [H] (hydrogen atom), 106.7

**OCC=CCC(F)(F)F**

C-O: [OH] (hydroxyl radical) + [CH2]C=CCC(F)(F)F, 79.4
C-C: [CH2]O + [CH]=CCC(F)(F)F, 98.3
C-C: [CH]=CCO + [CH2]C(F)(F)F, 104.1
C-C: [CH2]C=CCO + F[C](F)F, 86.4
C-F: OCC=CC[C](F)F + [F] (fluorine atom), 127.8
O-H: [O]CC=CCC(F)(F)F + [H] (hydrogen atom), 105.9
C-H: O[CH]C=CCC(F)(F)F + [H] (hydrogen atom), 80.1
C-H: OC[C]=CCC(F)(F)F + [H] (hydrogen atom), 109.7
C-H: OCC=[C]CC(F)(F)F + [H] (hydrogen atom), 109.9
C-H: OCC=C[CH]C(F)(F)F + [H] (hydrogen atom), 89.3

**CC1CCOCSC1**

C-C: [CH3] (methyl radical) + [CH]1CCOCSC1, 87.1
C-H: [CH2]C1CCOCSC1 + [H] (hydrogen atom), 101.9
C-H: C[C]1CCOCSC1 + [H] (hydrogen atom), 94.2
C-H: CC1[CH]COCSC1 + [H] (hydrogen atom), 98.0
C-H: CC1C[CH]OCSC1 + [H] (hydrogen atom), 93.7
C-H: CC1CCO[CH]SC1 + [H] (hydrogen atom), 89.4
C-H: CC1[CH]SCOCC1 + [H] (hydrogen atom), 92.4

**C#CCC=NCBr**

C-C: [C]#C + [CH2]C=NCBr, 112.2
C-C: C#C[CH2] + [CH]=NCBr, 79.7
C-N: C#CCC=[N] + [CH2]Br, 74.3
C-Br: C#CCC=N[CH2] + [Br] (bromine atom), 57.9
C-H: [C]#CCC=NCBr + [H] (hydrogen atom), 133.6
C-H: C#C[CH]C=NCBr + [H] (hydrogen atom), 80.4
C-H: C#CC[C]=NCBr + [H] (hydrogen atom), 99.5
C-H: C#CCC=N[CH]Br + [H] (hydrogen atom), 87.0

**C#CCOCC(=O)O**

C-C: [C]#C + [CH2]OCC(=O)O, 120.9
C-O: C#C[CH2] + [O]CC(=O)O, 73.5
C-O: C#CC[O] + [CH2]C(=O)O, 80.8
C-C: C#CCO[CH2] + O=[C]O, 88.1
C-O: C#CCOC[C]=O + [OH] (hydroxyl radical), 108.5
C-H: [C]#CCOCC(=O)O + [H] (hydrogen atom), 133.0
C-H: C#C[CH]OCC(=O)O + [H] (hydrogen atom), 85.4
C-H: C#CCO[CH]C(=O)O + [H] (hydrogen atom), 89.3